Computed bond strengths (isolated molecules, 298.15 K, ±0.5 kcal/mol)

NC(=O)C1C=CC2=CC=CC21:

| bond | radicals formed | bond dissociation enthalpy (kcal/mol) |
| --- | --- | --- |
| C-C | N[C]=O + [CH]1C=CC2=CC=CC12 | 68.1 |
| C-H | NC(=O)C1C=CC2=CC=C[C]21 + [H] (hydrogen atom) | 72.8 |
| C-H | NC(=O)[C]1C=CC2=CC=CC12 + [H] (hydrogen atom) | 77.0 |
| C-N | [NH2] (amino radical) + O=[C]C1C=CC2=CC=CC21 | 99.4 |
| N-H | [NH]C(=O)C1C=CC2=CC=CC21 + [H] (hydrogen atom) | 112.9 |
| C-H | NC(=O)C1[C]=CC2=CC=CC21 + [H] (hydrogen atom) | 114.3 |
| C-H | NC(=O)C1C=[C]C2=CC=CC21 + [H] (hydrogen atom) | 114.6 |
| C-H | NC(=O)C1C=CC2=C[C]=CC21 + [H] (hydrogen atom) | 115.0 |
| C-H | NC(=O)C1C=CC2=[C]C=CC21 + [H] (hydrogen atom) | 115.4 |
| C-H | NC(=O)C1C=CC2=CC=[C]C21 + [H] (hydrogen atom) | 116.1 |

NC1C=CC2=CC=CC21:

| bond | radicals formed | bond dissociation enthalpy (kcal/mol) |
| --- | --- | --- |
| C-N | [NH2] (amino radical) + [CH]1C=CC2=CC=CC12 | 67.6 |
| C-H | NC1C=CC2=CC=C[C]21 + [H] (hydrogen atom) | 74.6 |
| C-H | N[C]1C=CC2=CC=CC12 + [H] (hydrogen atom) | 75.0 |
| N-H | [NH]C1C=CC2=CC=CC21 + [H] (hydrogen atom) | 100.9 |
| C-H | NC1C=[C]C2=CC=CC21 + [H] (hydrogen atom) | 113.7 |
| C-H | NC1[C]=CC2=CC=CC21 + [H] (hydrogen atom) | 114.1 |
| C-H | NC1C=CC2=C[C]=CC21 + [H] (hydrogen atom) | 114.5 |
| C-H | NC1C=CC2=CC=[C]C21 + [H] (hydrogen atom) | 115.3 |
| C-H | NC1C=CC2=[C]C=CC21 + [H] (hydrogen atom) | 115.3 |

O=C(O)C1C=CC2=CC=CC21:

| bond | radicals formed | bond dissociation enthalpy (kcal/mol) |
| --- | --- | --- |
| C-C | O=[C]O + [CH]1C=CC2=CC=CC12 | 72.6 |
| C-H | O=C(O)C1C=CC2=CC=C[C]21 + [H] (hydrogen atom) | 74.5 |
| C-H | O=C(O)[C]1C=CC2=CC=CC12 + [H] (hydrogen atom) | 75.2 |
| C-O | O=[C]C1C=CC2=CC=CC21 + [OH] (hydroxyl radical) | 109.1 |
| O-H | [O]C(=O)C1C=CC2=CC=CC21 + [H] (hydrogen atom) | 109.9 |
| C-H | O=C(O)C1C=[C]C2=CC=CC21 + [H] (hydrogen atom) | 114.7 |
| C-H | O=C(O)C1C=CC2=C[C]=CC21 + [H] (hydrogen atom) | 114.8 |
| C-H | O=C(O)C1[C]=CC2=CC=CC21 + [H] (hydrogen atom) | 115.2 |
| C-H | O=C(O)C1C=CC2=[C]C=CC21 + [H] (hydrogen atom) | 115.5 |
| C-H | O=C(O)C1C=CC2=CC=[C]C21 + [H] (hydrogen atom) | 115.7 |

O=C(O)CC1C=CC2=CC=CC21:

| bond | radicals formed | bond dissociation enthalpy (kcal/mol) |
| --- | --- | --- |
| C-C | [CH2]C(=O)O + [CH]1C=CC2=CC=CC12 | 67.8 |
| C-H | O=C(O)CC1C=CC2=CC=C[C]21 + [H] (hydrogen atom) | 74.0 |
| C-H | O=C(O)C[C]1C=CC2=CC=CC12 + [H] (hydrogen atom) | 80.8 |
| C-C | O=[C]O + [CH2]C1C=CC2=CC=CC21 | 94.1 |
| C-H | O=C(O)[CH]C1C=CC2=CC=CC21 + [H] (hydrogen atom) | 95.3 |
| C-O | O=[C]CC1C=CC2=CC=CC21 + [OH] (hydroxyl radical) | 109.2 |
| O-H | [O]C(=O)CC1C=CC2=CC=CC21 + [H] (hydrogen atom) | 109.7 |
| C-H | O=C(O)CC1[C]=CC2=CC=CC21 + [H] (hydrogen atom) | 113.8 |
| C-H | O=C(O)CC1C=CC2=C[C]=CC21 + [H] (hydrogen atom) | 114.6 |
| C-H | O=C(O)CC1C=[C]C2=CC=CC21 + [H] (hydrogen atom) | 114.6 |
| C-H | O=C(O)CC1C=CC2=[C]C=CC21 + [H] (hydrogen atom) | 115.3 |
| C-H | O=C(O)CC1C=CC2=CC=[C]C21 + [H] (hydrogen atom) | 115.6 |

O=[N+]([O-])c1ccc(C2C=CC3=CC=CC32)cc1:

| bond | radicals formed | bond dissociation enthalpy (kcal/mol) |
| --- | --- | --- |
| C-H | O=[N+]([O-])c1ccc(C2C=CC3=CC=C[C]32)cc1 + [H] (hydrogen atom) | 73.8 |
| C-H | O=[N+]([O-])c1ccc([C]2C=CC3=CC=CC23)cc1 + [H] (hydrogen atom) | 73.9 |
| C-N | O=[N+][O-] + [c]1ccc(C2C=CC3=CC=CC32)cc1 | 74.1 |
| C-C | O=[N+]([O-])c1cc[c]cc1 + [CH]1C=CC2=CC=CC12 | 85.0 |
| C-H | O=[N+]([O-])c1c[c]c(C2C=CC3=CC=CC32)cc1 + [H] (hydrogen atom) | 113.4 |
| C-H | O=[N+]([O-])c1ccc(C2[C]=CC3=CC=CC32)cc1 + [H] (hydrogen atom) | 114.4 |
| C-H | O=[N+]([O-])c1ccc(C2C=CC3=C[C]=CC32)cc1 + [H] (hydrogen atom) | 114.8 |
| C-H | O=[N+]([O-])c1ccc(C2C=[C]C3=CC=CC32)cc1 + [H] (hydrogen atom) | 114.8 |
| C-H | O=[N+]([O-])c1[c]cc(C2C=CC3=CC=CC32)cc1 + [H] (hydrogen atom) | 115.4 |
| C-H | O=[N+]([O-])c1ccc(C2C=CC3=[C]C=CC32)cc1 + [H] (hydrogen atom) | 115.5 |
| C-H | O=[N+]([O-])c1ccc(C2C=CC3=CC=[C]C32)cc1 + [H] (hydrogen atom) | 115.8 |

OB(O)C1C=CC2=CC=CC21:

| bond | radicals formed | bond dissociation enthalpy (kcal/mol) |
| --- | --- | --- |
| C-H | OB(O)C1C=CC2=CC=C[C]21 + [H] (hydrogen atom) | 72.7 |
| C-H | OB(O)[C]1C=CC2=CC=CC12 + [H] (hydrogen atom) | 77.6 |
| C-B | O[B]O + [CH]1C=CC2=CC=CC12 | 85.7 |
| C-H | OB(O)C1[C]=CC2=CC=CC21 + [H] (hydrogen atom) | 114.3 |
| C-H | OB(O)C1C=CC2=C[C]=CC21 + [H] (hydrogen atom) | 114.5 |
| C-H | OB(O)C1C=CC2=CC=[C]C21 + [H] (hydrogen atom) | 115.1 |
| C-H | OB(O)C1C=CC2=[C]C=CC21 + [H] (hydrogen atom) | 115.8 |
| C-H | OB(O)C1C=[C]C2=CC=CC21 + [H] (hydrogen atom) | 115.8 |
| O-H | [O]B(O)C1C=CC2=CC=CC21 + [H] (hydrogen atom) | 117.3 |
| B-O | [OH] (hydroxyl radical) + O[B]C1C=CC2=CC=CC21 | 152.1 |

OCC1C=CC2=CC=CC21:

| bond | radicals formed | bond dissociation enthalpy (kcal/mol) |
| --- | --- | --- |
| C-C | [CH2]O + [CH]1C=CC2=CC=CC12 | 68.5 |
| C-H | OCC1C=CC2=CC=C[C]21 + [H] (hydrogen atom) | 73.7 |
| C-H | OC[C]1C=CC2=CC=CC12 + [H] (hydrogen atom) | 80.5 |
| C-H | O[CH]C1C=CC2=CC=CC21 + [H] (hydrogen atom) | 94.7 |
| C-O | [OH] (hydroxyl radical) + [CH2]C1C=CC2=CC=CC21 | 95.5 |
| O-H | [O]CC1C=CC2=CC=CC21 + [H] (hydrogen atom) | 105.3 |
| C-H | OCC1[C]=CC2=CC=CC21 + [H] (hydrogen atom) | 114.0 |
| C-H | OCC1C=CC2=CC=[C]C21 + [H] (hydrogen atom) | 114.5 |
| C-H | OCC1C=CC2=C[C]=CC21 + [H] (hydrogen atom) | 114.6 |
| C-H | OCC1C=[C]C2=CC=CC21 + [H] (hydrogen atom) | 114.7 |
| C-H | OCC1C=CC2=[C]C=CC21 + [H] (hydrogen atom) | 115.5 |

SC1C=CC2=CC=CC21:

| bond | radicals formed | bond dissociation enthalpy (kcal/mol) |
| --- | --- | --- |
| C-S | [SH] (sulfanyl radical) + [CH]1C=CC2=CC=CC12 | 55.7 |
| C-H | SC1C=CC2=CC=C[C]21 + [H] (hydrogen atom) | 73.6 |
| C-H | S[C]1C=CC2=CC=CC12 + [H] (hydrogen atom) | 77.7 |
| S-H | [S]C1C=CC2=CC=CC21 + [H] (hydrogen atom) | 87.6 |
| C-H | SC1C=[C]C2=CC=CC21 + [H] (hydrogen atom) | 114.6 |
| C-H | SC1C=CC2=C[C]=CC21 + [H] (hydrogen atom) | 114.8 |
| C-H | SC1[C]=CC2=CC=CC21 + [H] (hydrogen atom) | 115.0 |
| C-H | SC1C=CC2=[C]C=CC21 + [H] (hydrogen atom) | 115.3 |
| C-H | SC1C=CC2=CC=[C]C21 + [H] (hydrogen atom) | 116.0 |